Electron affinities of radicals (calculated, gas phase, 298.15 K, machine-learned potential, ±2 kJ/mol)

radical                    anion                       electron affinity (kJ/mol)
C=C(C)CC(C[O])c1ccc(F)cc1  C=C(C)CC(C[O-])c1ccc(F)cc1  232.4